## Calculated tautomers (isolated molecules, 298.15 K, from a machine-learned potential, ±0.5 kcal/mol)

tautomer A: tautomer B; ΔH (A to B) (kcal/mol); ΔG (A to B) (kcal/mol); B at equilibrium (%)
CCc1ccnc(C(=O)O)n1: C=CC1=CC=NC(=C(O)O)N1; 45.6; 44.5; <1
CCc1ccnc(C(=O)O)n1: C=CC1=NC(=C(O)O)NC=C1; 45.0; 43.0; <1
CCc1ccnc(C(=O)O)n1: C=CC1=NC(C(=O)O)NC=C1; 25.7; 25.7; <1
CCc1ccnc(C(C)=O)n1: C=CC1=NC(C(C)=O)NC=C1; 28.1; 28.0; <1
CCc1ccnc(C(C)=O)n1: C=CC1=NC(C(=C)O)NC=C1; 37.6; 38.1; <1
CCc1ccnc(C(C)=O)n1: CC=C1C=CNC(C(C)=O)=N1; 11.0; 10.5; <1
CCc1ccnc(OC)n1: CC=C1C=CNC(OC)=N1; 16.3; 15.4; <1